Calculated tautomeric equilibria (gas phase, 298.15 K, from a machine-learned potential, ±3 kJ/mol)

tautomer A	tautomer B	ΔH (A to B) (kJ/mol)	ΔG (A to B) (kJ/mol)	B at equilibrium (%)
C#Cc1ccc2nc(C(F)(F)F)[nH]c2c1	C#Cc1ccc2[nH]c(C(F)(F)F)nc2c1	1	1	44